Bond dissociation enthalpies, computed (isolated molecules, 298.15 K, ±0.019 eV):

COc1cscc1C#N:

| bond | radicals formed | bond dissociation enthalpy (eV) |
| --- | --- | --- |
| C-O | methyl radical, [CH3] + N#Cc1cscc1[O] | 2.762 |
| C-H | [CH2]Oc1cscc1C#N + hydrogen atom, [H] | 4.288 |
| C-O | methoxy radical, C[O] + N#Cc1[c]csc1 | 4.516 |
| C-H | COc1cs[c]c1C#N + hydrogen atom, [H] | 5.172 |
| C-H | COc1[c]scc1C#N + hydrogen atom, [H] | 5.174 |
| C-C | COc1[c]csc1 + [C]#N | 5.941 |

Clc1csnn1:

| bond | radicals formed | bond dissociation enthalpy (eV) |
| --- | --- | --- |
| C-Cl | chlorine atom, [Cl] + [c]1csnn1 | 4.219 |
| C-H | Clc1[c]snn1 + hydrogen atom, [H] | 5.202 |

NCCC=CCS:

| bond | radicals formed | bond dissociation enthalpy (eV) |
| --- | --- | --- |
| C-S | [CH2]C=CCCN + sulfanyl radical, [SH] | 2.635 |
| C-C | [CH2]N + [CH2]C=CCS | 2.951 |
| C-H | NCCC=C[CH]S + hydrogen atom, [H] | 3.628 |
| C-H | NC[CH]C=CCS + hydrogen atom, [H] | 3.743 |
| C-N | amino radical, [NH2] + [CH2]CC=CCS | 3.766 |
| S-H | NCCC=CC[S] + hydrogen atom, [H] | 3.799 |
| C-H | N[CH]CC=CCS + hydrogen atom, [H] | 4.012 |
| C-C | [CH]=CCCN + [CH2]S | 4.139 |
| N-H | [NH]CCC=CCS + hydrogen atom, [H] | 4.343 |
| C-C | [CH2]CN + [CH]=CCS | 4.436 |
| C-H | NCC[C]=CCS + hydrogen atom, [H] | 4.685 |
| C-H | NCCC=[C]CS + hydrogen atom, [H] | 4.716 |

CCC1CC1C(F)(F)F:

| bond | radicals formed | bond dissociation enthalpy (eV) |
| --- | --- | --- |
| C-C | methyl radical, [CH3] + [CH2]C1CC1C(F)(F)F | 3.806 |
| C-H | C[CH]C1CC1C(F)(F)F + hydrogen atom, [H] | 4.228 |
| C-C | ethyl radical, [CH2]C + FC(F)(F)C1[CH]C1 | 4.309 |
| C-H | [CH2]CC1CC1C(F)(F)F + hydrogen atom, [H] | 4.408 |
| C-H | CC[C]1CC1C(F)(F)F + hydrogen atom, [H] | 4.653 |
| C-H | CCC1[CH]C1C(F)(F)F + hydrogen atom, [H] | 4.766 |
| C-H | CCC1C[C]1C(F)(F)F + hydrogen atom, [H] | 4.791 |
| C-C | CCC1[CH]C1 + F[C](F)F | 4.792 |
| C-F | CCC1CC1[C](F)F + fluorine atom, [F] | 5.489 |

C=CC=CCN:

| bond | radicals formed | bond dissociation enthalpy (eV) |
| --- | --- | --- |
| C-N | [CH2]C=CC=C + amino radical, [NH2] | 2.843 |
| C-H | C=CC=C[CH]N + hydrogen atom, [H] | 3.157 |
| C-C | [CH]=CC=C + [CH2]N | 4.093 |
| N-H | C=CC=CC[NH] + hydrogen atom, [H] | 4.358 |
| C-H | C=[C]C=CCN + hydrogen atom, [H] | 4.399 |
| C-H | C=C[C]=CCN + hydrogen atom, [H] | 4.429 |
| C-H | C=CC=[C]CN + hydrogen atom, [H] | 4.716 |
| C-H | [CH]=CC=CCN + hydrogen atom, [H] | 4.845 |
| C-C | vinyl radical, [CH]=C + [CH]=CCN | 5.034 |